Calculated bonds broken and formed (isolated molecules, 298.15 K, bond dissociation enthalpies in kcal/mol, ±0.5 kcal/mol)

COC(=O)CC(=O)OCC1CC1 + ClCl → COC(=O)Cl + O=C(CCl)OCC1CC1: ΔH -17.1 kcal/mol
  broken: C-C in COC(=O)CC(=O)OCC1CC1 87.5, Cl-Cl in ClCl 57.8
  formed: C-Cl in COC(=O)Cl 86.0, C-Cl in O=C(CCl)OCC1CC1 76.4

COC(=O)CC(=O)OCF + N → NF + COC(=O)CC(=O)OC: ΔH 52.9 kcal/mol
  broken: F-C in COC(=O)CC(=O)OCF 115.3, N-H in N 107.2
  formed: F-N in NF 69.7, C-H in COC(=O)CC(=O)OC 99.9

COC(=O)CC(=O)OCO + ClCl → O=C(CC(=O)OCCl)OCO + Cl: ΔH -26.1 kcal/mol
  broken: C-H in COC(=O)CC(=O)OCO 100.1, Cl-Cl in ClCl 57.8
  formed: C-Cl in O=C(CC(=O)OCCl)OCO 81.0, H-Cl in Cl 103.0